# Vibrations (calculated, gas phase, harmonic)

## FC(F)c1ccc(S[C@@H]2NCC[C@@H]3SCCC[C@@H]32)c(C(F)(F)F)c1, C16H18F5NS2

Harmonic vibrations (cm^-1): 18, 20, 24, 29, 61, 83, 106, 119, 122, 138, 151, 169, 183, 221, 246, 277, 291, 298, 313, 318, 326, 339, 359, 382, 388, 426, 455, 465, 487, 502, 527, 531, 565, 575, 600, 636, 654, 672, 690, 732, 737, 760, 782, 790, 817, 832, 856, 861, 884, 911, 924, 943, 952, 954, 972, 990, 1019, 1041, 1060, 1066, 1080, 1114, 1116, 1118, 1132, 1137, 1155, 1157, 1179, 1186, 1192, 1204, 1207, 1242, 1245, 1272, 1285, 1287, 1289, 1304, 1306, 1328, 1334, 1344, 1352, 1363, 1382, 1385, 1389, 1389, 1407, 1415, 1456, 1474, 1476, 1482, 1489, 1495, 1503, 1515, 1615, 1658, 3021, 3026, 3028, 3031, 3040, 3040, 3044, 3048, 3071, 3082, 3087, 3091, 3098, 3107, 3205, 3223, 3230, 3502
Zero-point energy: 855.8 kJ/mol
Entropy at 298.15 K (vibrations below 60 cm^-1 counted as 60): 644.4 J/(mol K)
Rotational constants (GHz): 0.386, 0.103, 0.093

## FC(F)c1ccc(S[C@@H]2NCC[C@@H]3SCCC[C@H]32)c(C(F)(F)F)c1, C16H18F5NS2

Harmonic vibrations (cm^-1): 9, 14, 27, 39, 50, 66, 84, 98, 110, 125, 142, 163, 175, 196, 226, 263, 289, 295, 318, 327, 341, 341, 358, 374, 402, 414, 437, 467, 477, 504, 523, 550, 561, 573, 612, 626, 665, 672, 686, 705, 724, 756, 774, 780, 794, 835, 849, 880, 896, 904, 910, 931, 942, 960, 988, 1008, 1034, 1045, 1060, 1086, 1087, 1102, 1117, 1122, 1128, 1142, 1156, 1171, 1180, 1187, 1207, 1212, 1218, 1241, 1242, 1262, 1272, 1278, 1297, 1319, 1323, 1328, 1336, 1351, 1359, 1369, 1375, 1387, 1392, 1397, 1398, 1413, 1470, 1476, 1483, 1486, 1493, 1496, 1516, 1521, 1613, 1664, 2988, 3002, 3012, 3033, 3037, 3045, 3047, 3069, 3073, 3083, 3096, 3104, 3107, 3111, 3196, 3208, 3216, 3544
Zero-point energy: 855.4 kJ/mol
Entropy at 298.15 K (vibrations below 60 cm^-1 counted as 60): 655.5 J/(mol K)
Rotational constants (GHz): 0.365, 0.095, 0.086

## NCc1cccc(NCCO)c1, C9H14N2O

Harmonic vibrations (cm^-1): 38, 55, 74, 113, 138, 188, 222, 271, 279, 320, 400, 420, 440, 458, 520, 527, 542, 620, 644, 707, 733, 788, 853, 877, 890, 895, 898, 954, 981, 1012, 1021, 1066, 1075, 1110, 1121, 1145, 1177, 1184, 1203, 1221, 1276, 1298, 1301, 1343, 1361, 1388, 1393, 1429, 1434, 1467, 1492, 1509, 1516, 1517, 1546, 1644, 1653, 1661, 2998, 3018, 3028, 3054, 3098, 3109, 3167, 3180, 3199, 3216, 3500, 3590, 3619, 3788
Zero-point energy: 592.0 kJ/mol
Entropy at 298.15 K (vibrations below 60 cm^-1 counted as 60): 455.4 J/(mol K)
Rotational constants (GHz): 1.298, 0.584, 0.440